## Calculated reaction thermochemistry (isolated molecules, 298.15 K, machine-learned potential, ±3 kJ/mol)

reaction: heat of reaction (kJ/mol); ΔG (kJ/mol)
- ONCOc1cccs1 + O[N+](=O)[O-] -> O=[N+]([O-])c1ccc(OCNO)s1 + O: -114; -109